**Electron affinities of radicals (calculated, isolated molecules, 298.15 K, from a machine-learned potential, ±0.5 kcal/mol)**

radical	anion	electron affinity (kcal/mol)
CN(C[CH]C#N)[N+](=O)[O-]	CN(C[CH-]C#N)[N+](=O)[O-]	53.7